Conformers of Cc1nsc(OC(=O)[C@@]2(N)C[C@H]3CCC[C@@](C)(NN)[C@@]32O)n1, computed (isolated molecules, atoms numbered as in the SMILES, hydrogens last, machine-learned potential, ±0.1 kcal/mol)

{"conformer": "1", "shape": "S4-C5-O6-C7 0°; C5-O6-C7-O8 3°; O6-C7-C9-N10 -114°; C7-C9-N10-H26 75°; C15-C16-N18-N19 -62°; C11 on C12 equatorial; C17 on C16 axial; N18 on C16 equatorial; O21 on C20 axial; C9 on C20 equatorial", "relative_energy_kcal_per_mol": 0.00}
{"conformer": "2", "shape": "S4-C5-O6-C7 0°; C5-O6-C7-O8 3°; O6-C7-C9-N10 -106°; C7-C9-N10-H26 70°; C15-C16-N18-N19 58°; C11 on C12 equatorial; C17 on C16 axial; N18 on C16 equatorial; O21 on C20 axial; C9 on C20 equatorial", "relative_energy_kcal_per_mol": 0.22}
{"conformer": "3", "shape": "S4-C5-O6-C7 -1°; C5-O6-C7-O8 3°; O6-C7-C9-N10 -110°; C7-C9-N10-H26 178°; C15-C16-N18-N19 74°; C11 on C12 equatorial; C17 on C16 axial; N18 on C16 equatorial; O21 on C20 axial; C9 on C20 equatorial", "relative_energy_kcal_per_mol": 1.14}
{"conformer": "4", "shape": "S4-C5-O6-C7 5°; C5-O6-C7-O8 -2°; O6-C7-C9-N10 50°; C7-C9-N10-H26 170°; C15-C16-N18-N19 -179°; C11 on C12 equatorial; C17 on C16 axial; N18 on C16 equatorial; O21 on C20 axial; C9 on C20 equatorial", "relative_energy_kcal_per_mol": 2.74}
{"conformer": "5", "shape": "S4-C5-O6-C7 4°; C5-O6-C7-O8 -9°; O6-C7-C9-N10 50°; C7-C9-N10-H26 -48°; C15-C16-N18-N19 -173°", "relative_energy_kcal_per_mol": 3.62}